# Electron affinities of radicals (computed, gas phase, 298.15 K, ±0.5 kcal/mol)

radical,anion,electron affinity (kcal/mol)
COC(=O)c1cccc(C[CH]C#N)c1,COC(=O)c1cccc(C[CH-]C#N)c1,40.6
[O]CCCSC(=O)C[SiH3],O=C(C[SiH3])SCCC[O-],49.2
O=C([CH][SiH3])SCCCO,O=C([CH-][SiH3])SCCCO,68.0
[O]P(=O)(O)Oc1cccc(C(F)F)c1,O=P([O-])(O)Oc1cccc(C(F)F)c1,112.3